**Binding of pairs of molecules (calculated, isolated molecules, best geometry found, against the relaxed molecules far apart, from a machine-learned potential, ±0.1 kcal/mol)**

| pair | binding energy (kcal/mol) | closest contact |
| --- | --- | --- |
| C/N=C/B(O)O with methyl formate (COC=O) | 5.5 | H···O 1.86 Å |
| C[S@@](=O)C#[N+][O-] with 2-pyridone (O=c1cccc[nH]1) | 13.1 | O···H 1.88 Å |